Electron affinities of radicals, computed (isolated molecules, 298.15 K, machine-learned potential, ±0.4 kcal/mol):

radical	anion	electron affinity (kcal/mol)
[S]CCBr	[S-]CCBr	58.6
[S]CCCCl	[S-]CCCCl	52.9
[S]CCc1ccccc1	[S-]CCc1ccccc1	49.5